Computed geometry (isolated molecules, Å, at the energy minimum):

Sc1ccnc(CCl)n1, C5H5ClN2S

Rotational constants (GHz): 2.161, 0.690, 0.561

14
Sc1ccnc(CCl)n1 C5H5ClN2S
S -0.755 2.553 1.664
C -0.426 1.304 0.481
C -0.551 1.594 -0.878
C -0.291 0.558 -1.753
N 0.071 -0.664 -1.344
C 0.171 -0.822 -0.027
C 0.608 -2.167 0.460
Cl 2.385 -2.181 0.660
N -0.067 0.098 0.913
H -0.470 1.767 2.708
H -0.841 2.574 -1.227
H -0.375 0.701 -2.822
H 0.178 -2.383 1.432
H 0.362 -2.932 -0.266

CC[C@@H]1[C@@H](N(C)C)CO[C@@H]2OCCC[C@@]21CC(F)(F)F, C14H24F3NO2

Rotational constants (GHz): 0.418, 0.301, 0.240

44
CC[C@@H]1[C@@H](N(C)C)CO[C@@H]2OCCC[C@@]21CC(F)(F)F C14H24F3NO2
C -1.339 1.258 2.186
C -0.095 1.555 1.352
C 0.120 0.696 0.090
C -1.200 0.404 -0.633
N -1.928 1.641 -0.919
C -1.330 2.497 -1.929
C -3.327 1.403 -1.218
C -0.941 -0.471 -1.855
O -0.297 -1.672 -1.472
C 1.003 -1.410 -0.989
O 1.663 -2.626 -0.840
C 1.039 -3.501 0.099
C 0.999 -2.871 1.475
C 0.323 -1.504 1.404
C 0.946 -0.597 0.326
C 2.393 -0.291 0.775
C 3.171 0.805 0.089
F 3.157 0.715 -1.249
F 2.739 2.037 0.394
F 4.456 0.752 0.467
H -1.384 0.226 2.530
H -2.242 1.469 1.616
H -1.349 1.897 3.068
H 0.791 1.486 1.986
H -0.151 2.597 1.037
H 0.714 1.295 -0.604
H -1.845 -0.172 0.035
H -0.286 2.694 -1.697
H -1.855 3.452 -1.929
H -1.388 2.085 -2.946
H -3.494 0.894 -2.178
H -3.773 0.799 -0.429
H -3.852 2.357 -1.255
H -1.869 -0.762 -2.342
H -0.319 0.061 -2.586
H 1.562 -0.865 -1.754
H 1.639 -4.407 0.088
H 0.032 -3.743 -0.245
H 0.451 -3.521 2.159
H 2.015 -2.782 1.865
H 0.378 -1.005 2.372
H -0.733 -1.652 1.175
H 2.411 -0.038 1.835
H 2.994 -1.190 0.649

CC[C@@H]1[C@@H](N(C)C)CO[C@@H]2OCCC[C@]21CC(F)(F)F, C14H24F3NO2

Rotational constants (GHz): 0.423, 0.292, 0.238

44
CC[C@@H]1[C@@H](N(C)C)CO[C@@H]2OCCC[C@]21CC(F)(F)F C14H24F3NO2
C 2.493 -1.006 -1.567
C 1.568 0.147 -1.197
C 0.393 -0.283 -0.304
C -0.909 -0.484 -1.092
N -0.715 -1.330 -2.270
C -0.571 -2.750 -1.996
C -1.726 -1.112 -3.288
C -2.016 -0.988 -0.158
O -2.187 -0.155 0.980
C -1.004 -0.094 1.715
O -1.328 0.567 2.899
C -0.237 0.530 3.812
C 0.997 1.207 3.239
C 1.337 0.617 1.873
C 0.122 0.615 0.930
C -0.430 2.027 0.648
C 0.393 3.056 -0.079
F 1.645 3.179 0.390
F -0.181 4.263 0.051
F 0.488 2.827 -1.395
H 2.896 -1.487 -0.674
H 3.334 -0.652 -2.162
H 1.962 -1.756 -2.150
H 1.178 0.596 -2.108
H 2.156 0.916 -0.697
H 0.659 -1.255 0.134
H -1.211 0.491 -1.481
H 0.135 -2.912 -1.184
H -0.176 -3.240 -2.885
H -1.517 -3.244 -1.735
H -1.448 -1.657 -4.189
H -1.778 -0.052 -3.533
H -2.730 -1.450 -2.990
H -2.980 -1.008 -0.663
H -1.780 -2.004 0.178
H -0.659 -1.119 1.950
H -0.010 -0.516 4.054
H -0.590 1.024 4.713
H 0.826 2.281 3.164
H 1.832 1.065 3.927
H 1.641 -0.427 2.009
H 2.184 1.135 1.431
H -0.689 2.482 1.601
H -1.367 1.955 0.098

CC[C@@H]1[C@@H](N(C)C)CO[C@H]2OCCC[C@]21CC(F)(F)F, C14H24F3NO2

Rotational constants (GHz): 0.453, 0.289, 0.248

44
CC[C@@H]1[C@@H](N(C)C)CO[C@H]2OCCC[C@]21CC(F)(F)F C14H24F3NO2
C -0.756 2.874 1.209
C -0.190 1.586 1.800
C 0.240 0.450 0.851
C 1.391 0.915 -0.077
N 2.367 -0.169 -0.261
C 3.236 -0.252 0.900
C 3.179 -0.067 -1.460
C 0.836 1.464 -1.380
O -0.019 0.547 -2.030
C -1.198 0.360 -1.281
O -2.090 -0.371 -2.057
C -1.608 -1.671 -2.407
C -1.352 -2.496 -1.164
C -0.406 -1.744 -0.233
C -0.889 -0.313 0.077
C -2.227 -0.316 0.841
C -2.337 -1.189 2.068
F -1.274 -1.118 2.884
F -2.498 -2.486 1.770
F -3.406 -0.831 2.797
H -1.057 3.543 2.015
H -1.634 2.701 0.586
H -0.022 3.407 0.608
H 0.701 1.846 2.378
H -0.896 1.193 2.529
H 0.670 -0.304 1.511
H 1.895 1.768 0.413
H 3.870 -1.134 0.822
H 3.884 0.635 0.993
H 2.651 -0.337 1.814
H 2.563 -0.174 -2.350
H 3.741 0.879 -1.525
H 3.901 -0.882 -1.452
H 0.284 2.383 -1.166
H 1.623 1.716 -2.085
H -1.682 1.332 -1.128
H -0.697 -1.569 -3.000
H -2.387 -2.103 -3.031
H -2.299 -2.713 -0.670
H -0.910 -3.453 -1.448
H -0.264 -2.291 0.700
H 0.576 -1.663 -0.696
H -3.022 -0.647 0.174
H -2.484 0.693 1.158